Calculated geometry (gas phase, Å, at the energy minimum):

C[S@](=O)[P@@H]CC1CC1, C5H11OPS

Rotational constants (GHz): 2.867, 0.756, 0.710

19
C[S@](=O)[P@@H]CC1CC1
H -0.735 1.363 -2.028
H 0.693 0.138 0.424
C -1.297 -0.781 2.992
H -2.385 -0.809 2.975
H -0.921 -1.153 3.942
H 0.833 -0.084 -3.326
H -0.897 -1.684 -0.868
C 1.028 0.058 -2.274
H 1.453 -0.796 -1.766
S -0.657 -1.895 1.725
H 1.551 2.204 -2.552
C 0.084 0.915 -1.481
H 2.173 1.472 -1.003
C -0.211 0.526 -0.055
H -0.560 1.388 0.515
O 0.823 -1.725 1.736
P -1.507 -0.788 0.039
H -0.927 0.227 2.817
C 1.460 1.423 -1.813

FC(F)(F)[C@H]1CCC[C@@H](Br)O1, C6H8BrF3O

Rotational constants (GHz): 1.413, 0.421, 0.350

19
FC(F)(F)[C@H]1CCC[C@@H](Br)O1
Br -2.082 2.610 -1.040
H 0.539 0.337 2.565
F 1.512 -2.435 -1.455
H 0.069 2.138 0.929
F 2.017 -0.434 -2.083
H -2.169 0.340 -0.096
F 0.297 -1.420 -2.919
C -0.013 0.099 1.658
H -0.664 -1.453 -0.528
C 0.999 -1.246 -1.803
C 0.914 -0.517 0.615
H -1.424 1.750 1.789
C -1.330 1.029 -0.220
C 0.136 -0.716 -0.674
H -0.783 -0.627 1.933
H 1.313 -1.470 0.958
C -0.675 1.359 1.102
O -0.409 0.504 -1.142
H 1.751 0.152 0.412

CN[C@]1(C(F)(F)F)C[C@H](O)C[C@@H]2CC[C@]21N(C)CF, C12H20F4N2O

Rotational constants (GHz): 0.496, 0.380, 0.325

39
CN[C@]1(C(F)(F)F)C[C@H](O)C[C@@H]2CC[C@]21N(C)CF
H -1.196 2.089 1.980
H -1.023 -3.593 -0.861
C 0.354 2.324 -0.762
H -0.360 -1.694 2.217
C -1.145 -1.014 -1.894
F -0.711 -1.923 -2.781
H 1.379 -1.797 1.983
C -1.904 0.216 1.065
H 1.131 2.631 -0.070
H 1.449 -0.599 -2.349
N 0.439 -2.090 -0.379
H -1.492 1.381 -0.945
H -2.006 -0.291 2.021
H 0.703 -0.851 3.331
H 0.959 2.075 1.673
C 1.364 1.081 1.816
N 0.488 0.067 1.470
C 0.569 -1.136 2.285
H 1.689 0.947 2.844
H 0.403 1.503 -2.748
F 2.593 1.091 1.064
H 1.074 -2.445 -1.080
C -1.710 1.761 1.080
H 1.944 -0.143 -0.725
C -0.498 0.118 0.382
F -1.463 0.071 -2.617
O 2.274 1.919 -2.204
H 2.828 1.872 -1.418
H 0.010 -3.902 0.546
H -2.591 2.376 0.919
C 1.137 -0.059 -1.452
H -2.720 -0.067 0.406
H -1.286 -2.714 0.638
F -2.299 -1.483 -1.398
C -0.060 -0.794 -0.808
C 0.994 1.428 -1.839
H -0.017 3.230 -1.242
C -0.518 -3.129 -0.011
C -0.782 1.541 -0.135